# Interaction energies, computed (isolated molecules, molecules kept rigid in the shapes that they have in contact, zero with the same shapes far apart, from a machine-learned potential, ±0.4 kJ/mol)

## CCC(=O)Cl and c1ccsc1, Cl···S

distance (Å)	energy (kJ/mol)
3.72	-12.7
3.92	-19.8
4.12	-21.4
4.32	-20.4
4.52	-18.3
4.82	-14.6
5.12	-11.4
5.62	-7.3
6.12	-4.7
7.12	-2.1
8.12	-1.1
10.12	-0.3

## O=CC(F)(F)F and Clc1ccccc1, C···C

distance (Å)	energy (kJ/mol)
3.06	-8.5
3.26	-15.1
3.46	-16.7
3.66	-15.8
3.86	-14.0
4.16	-10.9
4.46	-8.2
4.96	-5.0
5.46	-3.0
6.46	-1.3
7.46	-0.6
9.46	-0.1

## [O-][N+]#CO and C1CCOC1, H···O

distance (Å)	energy (kJ/mol)
1.19	-16.6
1.39	-63.7
1.59	-73.3
1.79	-68.3
1.99	-58.7
2.29	-43.9
2.59	-32.1
3.09	-19.4
3.59	-12.4
4.59	-5.8
5.59	-3.1
7.59	-1.3

## O and CN, H···N

distance (Å)	energy (kJ/mol)
1.53	-9.7
1.73	-27.4
1.93	-31.2
2.13	-29.2
2.33	-25.2
2.63	-19.0
2.93	-13.8
3.43	-8.2
3.93	-5.1
4.93	-2.2
5.93	-1.1
7.93	-0.4

## CCNC(N)=O and CN(C)C, H···N

distance (Å)	energy (kJ/mol)
1.57	-15.3
1.77	-35.0
1.97	-39.4
2.17	-37.0
2.37	-32.0
2.67	-24.0
2.97	-17.2
3.47	-9.7
3.97	-5.5
4.97	-2.0
5.97	-0.7
7.97	-0.1

## O=C=NCCl and c1ccsc1, Cl···C

distance (Å)	energy (kJ/mol)
3.30	-12.5
3.50	-22.1
3.70	-24.3
3.90	-23.0
4.10	-20.3
4.40	-15.8
4.70	-12.0
5.20	-7.5
5.70	-4.7
6.70	-2.1
7.70	-1.1
9.70	-0.4